Deprotonation enthalpies (calculated, gas phase, 298.15 K, ±0.02 eV)

**O=C1NC(=O)C(c2ccccc2)N1**

{"ion_formed": "O=C1[N-]C(=O)C(c2ccccc2)N1", "atom": "N", "deprotonation_enthalpy_ev": 14.661}
{"ion_formed": "O=c1[nH]c(=O)[c-](-c2ccccc2)[nH]1", "atom": "C", "deprotonation_enthalpy_ev": 14.811}
{"ion_formed": "O=C1[N-]C(c2ccccc2)C(=O)N1", "atom": "N", "deprotonation_enthalpy_ev": 14.855}

**C#Cc1cccc(CCOC(C)=O)c1**

{"ion_formed": "C#Cc1cccc(CCOC([CH2-])=O)c1", "atom": "C", "deprotonation_enthalpy_ev": 15.899}
{"ion_formed": "[C-]#Cc1cccc(CCOC(C)=O)c1", "atom": "C", "deprotonation_enthalpy_ev": 15.980}

**O=C=CC[N+](=O)[O-]**

{"ion_formed": "O=C=C[CH-][N+](=O)[O-]", "atom": "C", "deprotonation_enthalpy_ev": 14.972}

**CCC1CCN(C(C)=O)C(=O)C1**

{"ion_formed": "CCC1[CH-]C(=O)N(C(C)=O)CC1", "atom": "C", "deprotonation_enthalpy_ev": 15.528}
{"ion_formed": "[CH2-]C(=O)N1CCC(CC)CC1=O", "atom": "C", "deprotonation_enthalpy_ev": 15.939}

**COC(=O)c1cc(C(=O)O)cc(C(C)C)c1**

{"ion_formed": "COC(=O)c1cc(C(=O)[O-])cc(C(C)C)c1", "atom": "O", "deprotonation_enthalpy_ev": 14.587}

**Cc1ccc(CC(=O)C=CC2CO2)cc1**

{"ion_formed": "Cc1ccc([CH-]C(=O)C=CC2CO2)cc1", "atom": "C", "deprotonation_enthalpy_ev": 14.973}

**CN(C)C(NC(=O)c1ccccc1)C(N)=O**

{"ion_formed": "CN(C)C([N-]C(=O)c1ccccc1)C(N)=O", "atom": "N", "deprotonation_enthalpy_ev": 14.866}
{"ion_formed": "CN(C)C(NC(=O)c1ccccc1)C([NH-])=O", "atom": "N", "deprotonation_enthalpy_ev": 15.176}
{"ion_formed": "CN(C)[C-](NC(=O)c1ccccc1)C(N)=O", "atom": "C", "deprotonation_enthalpy_ev": 15.761}

**CCc1cccc(C(=O)OCS)c1**

{"ion_formed": "CCc1cccc(C(=O)OC[S-])c1", "atom": "S", "deprotonation_enthalpy_ev": 14.923}

**C#CCNS(=O)(=O)CO**

{"ion_formed": "C#CC[N-]S(=O)(=O)CO", "atom": "N", "deprotonation_enthalpy_ev": 14.566}
{"ion_formed": "C#CCNS(=O)(=O)C[O-]", "atom": "O", "deprotonation_enthalpy_ev": 14.883}
{"ion_formed": "[C-]#CCNS(=O)(=O)CO", "atom": "C", "deprotonation_enthalpy_ev": 15.181}
{"ion_formed": "C#CCNS(=O)(=O)[CH-]O", "atom": "C", "deprotonation_enthalpy_ev": 15.870}

**N#CC1NCCCC1C#CC(=O)O**

{"ion_formed": "N#CC1NCCCC1C#CC(=O)[O-]", "atom": "O", "deprotonation_enthalpy_ev": 14.221}
{"ion_formed": "N#C[C-]1NCCCC1C#CC(=O)O", "atom": "C", "deprotonation_enthalpy_ev": 15.463}
{"ion_formed": "N#CC1[N-]CCCC1C#CC(=O)O", "atom": "N", "deprotonation_enthalpy_ev": 15.588}

**CS(=O)(=O)c1cnc(C=O)cn1**

{"ion_formed": "[CH2-]S(=O)(=O)c1cnc(C=O)cn1", "atom": "C", "deprotonation_enthalpy_ev": 15.327}

**CC(=O)NNC(=O)NOC(F)(F)F**

{"ion_formed": "CC(=O)[N-]NC(=O)NOC(F)(F)F", "atom": "N", "deprotonation_enthalpy_ev": 14.215}
{"ion_formed": "CC(=O)NNC(=O)[N-]OC(F)(F)F", "atom": "N", "deprotonation_enthalpy_ev": 14.231}
{"ion_formed": "CC(=O)N[N-]C(=O)NOC(F)(F)F", "atom": "N", "deprotonation_enthalpy_ev": 14.247}
{"ion_formed": "[CH2-]C(=O)NNC(=O)NOC(F)(F)F", "atom": "C", "deprotonation_enthalpy_ev": 15.317}